# Bond dissociation enthalpy by substituent, calculated (gas phase, 298.15 K, machine-learned potential, ±0.6 kcal/mol)

| substituent | molecule | product | bond dissociation enthalpy (kcal/mol) |
| --- | --- | --- | --- |
| phenyl | ClN1CCN(c2ccccc2)CC1 | ClN1C[CH]N(c2ccccc2)CC1 + [H] | 91.1 |
| isopropyl | CC(C)N1CCN(Cl)CC1 | CC(C)N1[CH]CN(Cl)CC1 + [H] | 91.9 |
| vinyl | C=CN1CCN(Cl)CC1 | C=CN1[CH]CN(Cl)CC1 + [H] | 92.1 |
| carbamoyl | NC(=O)N1CCN(Cl)CC1 | NC(=O)N1[CH]CN(Cl)CC1 + [H] | 92.6 |
| ethyl | CCN1CCN(Cl)CC1 | CCN1[CH]CN(Cl)CC1 + [H] | 93.0 |
| H | ClN1CCNCC1 | ClN1C[CH]NCC1 + [H] | 93.6 |
| ethynyl | C#CN1CCN(Cl)CC1 | C#CN1[CH]CN(Cl)CC1 + [H] | 94.5 |
| nitro | O=[N+]([O-])N1CCN(Cl)CC1 | O=[N+]([O-])N1[CH]CN(Cl)CC1 + [H] | 94.6 |
| acetamido | CC(=O)NN1CCN(Cl)CC1 | CC(=O)NN1[CH]CN(Cl)CC1 + [H] | 95.5 |
| methoxy | CON1CCN(Cl)CC1 | CON1[CH]CN(Cl)CC1 + [H] | 95.5 |
| trifluoromethyl | FC(F)(F)N1CCN(Cl)CC1 | FC(F)(F)N1[CH]CN(Cl)CC1 + [H] | 96.4 |
| hydroxy | ON1CCN(Cl)CC1 | ON1[CH]CN(Cl)CC1 + [H] | 97.0 |